Computed vibrations of O=CCNc1cccc(C=O)c1, C9H9NO2 (isolated molecules, harmonic):

Vibrational wavenumbers, cm⁻¹: 49, 72, 103, 119, 192, 210, 236, 244, 256, 411, 444, 449, 503, 570, 599, 656, 697, 712, 753, 790, 830, 890, 900, 916, 984, 985, 1012, 1019, 1095, 1112, 1164, 1187, 1217, 1251, 1280, 1338, 1360, 1372, 1412, 1416, 1458, 1494, 1528, 1551, 1636, 1660, 1756, 1786, 2932, 2956, 2971, 3015, 3181, 3184, 3193, 3207, 3590
Zero-point energy: 102.8 kcal/mol
Entropy at 298.15 K (vibrations below 60 cm^-1 counted as 60): 435.6 J/(mol K)
Rotational constants (GHz): 1.811, 0.479, 0.381